## Deprotonation enthalpies of CC(=O)NC1(Br)CC1Br (calculated, gas phase, 298.15 K, machine-learned potential, ±0.5 kcal/mol)

ion formed: atom; deprotonation enthalpy (kcal/mol)
- CC(=O)[N-]C1(Br)CC1Br: N; 342.5
- [CH2-]C(=O)NC1(Br)CC1Br: C; 362.3